**Calculated geometry (isolated molecules, Å, at the energy minimum)**

28
C8H16O2Si2
H -1.9518 -0.4911 -2.9697
O 1.1989 2.5037 1.7616
H 0.2931 -0.4804 0.6178
C -0.5415 -0.4884 -0.0925
H 2.1949 -0.5170 -1.8823
H 1.0107 0.4890 -2.7162
Si -1.3226 1.9431 0.6734
Si -0.0929 -1.4404 -1.6590
C 0.4294 -3.1627 -1.1563
H -2.5677 1.5320 1.3569
H -1.4899 3.2200 -0.0336
H 2.9130 2.8133 2.8685
H -1.0509 1.4392 3.8775
H -1.3901 -0.9568 0.4213
C 1.1061 2.0743 3.9508
H -1.3773 -1.9881 -3.7080
C -1.5982 -1.5004 -2.7576
C 1.8879 2.4958 2.9259
H -0.3691 -3.6822 -0.6245
C 1.3010 -0.5408 -2.5070
C -0.1700 1.7971 3.3728
O -0.8773 0.8605 -0.4666
H -2.4123 -2.0491 -2.2816
H 0.6858 -3.7608 -2.0320
H 1.3047 -3.1373 -0.5059
H 1.4009 1.9752 4.9798
H 1.5643 -1.0187 -3.4516
C -0.0793 2.0711 2.0380

Structure: C[Si](C)(C)CO[SiH2]c1ccco1